Bond lengths and angles of O=C[C@H]1CCC=C1C(=O)O (computed, isolated molecules, atoms numbered as in the SMILES, hydrogens last):

bond: length (Å)
O1=C2: 1.207
C2-C3: 1.517
C3-C4: 1.534
C4-C5: 1.541
C5-C6: 1.501
C6=C7: 1.339
C7-C8: 1.468
C8=O9: 1.208
C8-O10: 1.348
C7-C3: 1.515

angle: value (degrees)
O1-C2-C3: 123.9
C2-C3-C4: 113.4
C2-C3-C7: 108.7
C4-C3-C7: 102.8
C3-C4-C5: 105.4
C4-C5-C6: 103.4
C5-C6-C7: 111.5
C6-C7-C8: 126.8
C6-C7-C3: 111.6
C8-C7-C3: 121.6
C7-C8-O9: 123.8
C7-C8-O10: 113.5
O9-C8-O10: 122.7